**Bonds broken and formed, calculated (gas phase, 298.15 K, bond dissociation enthalpies in kcal/mol, machine-learned potential, ±0.5 kcal/mol)**

O=CCNC(=O)OC[N+](=O)[O-] + hydrogen sulfide (S) → O=CCNC(=O)OCS + O=[NH+][O-]: ΔH 5.3 kcal/mol
  broken: C-N in O=CCNC(=O)OC[N+](=O)[O-] 59.6, S-H in hydrogen sulfide (S) 90.9
  formed: C-S in O=CCNC(=O)OCS 74.8, N-H in O=[NH+][O-] 70.4